Computed reaction thermochemistry (gas phase, 298.15 K, from a machine-learned potential, ±3 kJ/mol)

reaction: ΔH (kJ/mol); ΔG (kJ/mol)
O=C(O)COC(=O)c1ccccc1 = COC(=O)c1ccccc1 (methoxycarbonylbenzene) + O=C=O (carbon dioxide): -34; -80
O=C(O)COC(=O)c1ccccc1 + CN (methylamine) = CNC(=O)COC(=O)c1ccccc1 + O (water): -34; -30
O=C(O)c1cccc(C(=O)OCBr)c1 + CO (methanol) = COC(=O)c1cccc(C(=O)OCBr)c1 + O (water): -22; -16
O=C(O)c1cccc(C(=O)OCBr)c1 + C (methane) = Cc1cccc(C(=O)O)c1 + O=COCBr: 49; 33
O=C(O)c1cccc(C(=O)OCC(F)(F)F)c1 + O (water) = O=C(O)c1cccc(C(=O)O)c1 + OCC(F)(F)F: 7; 1
O=C(O)c1cccc(C(=O)OCC(F)(F)F)c1 + O[N+](=O)[O-] (nitric acid) = O=C(O)c1cc(C(=O)OCC(F)(F)F)cc([N+](=O)[O-])c1 + O (water): -114; -107
O=C(O)c1cccc(C(=O)OCC2CC2)c1 + ClCl (chlorine) = O=C(O)c1cccc(C(=O)OCC2(Cl)CC2)c1 + Cl (hydrogen chloride): -121; -116
O=C(O)c1cccc(C(=O)OCC2CC2)c1 + ClCl (chlorine) = O=C(O)c1cccc(C(=O)OCC2CC2Cl)c1 + Cl (hydrogen chloride): -115; -111
O=C(O)c1cccc(C(=O)OCCO)c1 + CN (methylamine) = CNC(=O)c1cccc(C(=O)OCCO)c1 + O (water): -26; -23
O=C(O)c1cccc(C(=O)OCCO)c1 + ClCl (chlorine) = O=C(OCCO)c1ccc(Cl)c(C(=O)O)c1 + Cl (hydrogen chloride): -100; -97
O=C(O)c1cccc(C(=O)OCCl)c1 + C (methane) = Cc1cccc(C(=O)OCCl)c1 + O=CO (formic acid): 38; 27
O=C(O)c1cccc(C(=O)OCCl)c1 = O=C(OCCl)c1ccccc1 + O=C=O (carbon dioxide): -20; -65
O=C(O)c1cccc(C(=O)OCF)c1 + O (water) = O=C(O)c1cccc(C(=O)O)c1 + OCF: -1; -5
O=C(O)c1cccc(C(=O)OCF)c1 = O=C(OCF)c1ccccc1 + O=C=O (carbon dioxide): -19; -65
O=C(OCBr)c1cccc(Br)c1 + Cl (hydrogen chloride) = O=C(OCCl)c1cccc(Br)c1 + Br (hydrogen bromide): 6; 5
O=C(OCBr)c1cccc(Br)c1 + O[N+](=O)[O-] (nitric acid) = O=C(OCBr)c1cc(Br)ccc1[N+](=O)[O-] + O (water): -93; -87
O=C(OCBr)c1cccc(F)c1 + O (water) = O=C(O)c1cccc(F)c1 + OCBr: 3; -5
O=C(OCBr)c1cccc(F)c1 + Cl (hydrogen chloride) = O=C(OCCl)c1cccc(F)c1 + Br (hydrogen bromide): 6; 5
O=C(OCBr)c1cccc(O)c1 + O[N+](=O)[O-] (nitric acid) = O=C(OCBr)c1cc(O)cc([N+](=O)[O-])c1 + O (water): -119; -112
O=C(OCBr)c1cccc(O)c1 + O (water) = O=C(O)c1cccc(O)c1 + OCBr: -4; -10
O=C(OCBr)c1cccc(S)c1 + ClCl (chlorine) = O=C(OCBr)c1ccc(Cl)c(S)c1 + Cl (hydrogen chloride): -121; -118
O=C(OCBr)c1cccc(S)c1 + ClCl (chlorine) = O=C(OC(Cl)Br)c1cccc(S)c1 + Cl (hydrogen chloride): -104; -101
O=C(OCBr)c1cccc([N+](=O)[O-])c1 + ClCl (chlorine) = O=C(OCBr)c1ccc(Cl)c([N+](=O)[O-])c1 + Cl (hydrogen chloride): -86; -86
O=C(OCBr)c1cccc([N+](=O)[O-])c1 + O[N+](=O)[O-] (nitric acid) = O=C(OCBr)c1cc([N+](=O)[O-])ccc1[N+](=O)[O-] + O (water): -84; -78